Electron affinities of radicals (calculated, isolated molecules, 298.15 K, ±2 kJ/mol)

radical: anion; electron affinity (kJ/mol)
- [NH]CCOCCN: [NH-]CCOCCN; 108
- O=C[C](O)C(O)C(F)F: O=C[C-](O)C(O)C(F)F; 206
- [S]Cc1ccccc1: [S-]Cc1ccccc1; 214
- [O]C(C=O)C(O)C(F)F: O=CC([O-])C(O)C(F)F; 324
- [O]C(C(F)F)C(O)C=O: O=CC(O)C([O-])C(F)F; 327